A distorted molecule, computed positions (Å) and forces (eV/Å, ±0.009). Atoms in the order of the SMILES, hydrogens last

## O=C(/C=C\c1ccncc1)CO

Energy above the relaxed shape: 0.224 eV

21
positions, forces
O 1.951 0.451 0.655 0.040 0.651 0.745
C 2.001 -0.513 -0.065 -0.497 -0.535 -1.139
C 0.851 -1.250 -0.608 -0.032 -1.073 -0.892
C -0.476 -1.003 -0.614 -0.120 -1.608 -0.574
C -1.305 -0.004 -0.027 -1.933 2.082 0.792
C -2.664 0.056 -0.435 0.405 -0.531 -0.455
C -3.517 1.029 0.061 -0.341 -0.154 -0.066
N -3.161 1.940 0.952 0.272 0.612 0.406
C -1.884 1.937 1.369 -0.758 -1.277 -1.007
C -0.960 1.000 0.915 0.842 -0.416 0.028
C 3.333 -1.008 -0.564 0.189 0.361 1.179
O 4.349 -0.238 -0.010 0.438 0.551 0.242
H 1.122 -2.137 -1.232 -0.007 0.802 0.707
H -1.089 -1.765 -1.171 0.755 0.839 0.455
H -3.065 -0.644 -1.174 0.271 0.157 0.293
H -4.561 1.075 -0.252 0.293 -0.139 -0.039
H -1.647 2.667 2.098 0.410 0.509 0.489
H 0.052 1.017 1.299 -0.174 0.096 -0.061
H 3.438 -2.037 -0.244 0.009 -0.479 0.100
H 3.374 -1.012 -1.637 -0.095 0.175 -0.676
H 3.944 0.455 0.553 0.037 -0.625 -0.525